# Calculated bonds broken and formed (isolated molecules, 298.15 K, bond dissociation enthalpies in kJ/mol, ±2 kJ/mol)

CCC1CCN(N)C(=O)C1 + water (O) → NN1CCC(O)CC1=O + ethane (CC); broken C-C in CCC1CCN(N)C(=O)C1 368.8, O-H in water (O) 496.4; formed C-O in NN1CCC(O)CC1=O 400.7, C-H in ethane (CC) 422.8; ΔH 865.2 - 823.5 = 41.7 kJ/mol

CCC1CCN(OC(C)=O)C(=O)C1 + bromine (BrBr) → hydrogen bromide (Br) + CC(=O)ON1CCC(C(C)Br)CC1=O; broken H-C in CCC1CCN(OC(C)=O)C(=O)C1 413.8, Br-Br in bromine (BrBr) 192.5; formed H-Br in hydrogen bromide (Br) 364.7, C-Br in CC(=O)ON1CCC(C(C)Br)CC1=O 294.0; ΔH 606.3 - 658.7 = -52.4 kJ/mol